Conformers (calculated, gas phase, atoms numbered as in the SMILES, hydrogens last, ±0.4 kJ/mol)

O=C(/C=C\F)CCF

conformer: shape | relative energy (kJ/mol)
- 1: O1-C2-C3-C4 179°; O1-C2-C6-C7 0°; C2-C6-C7-F8 179° | 0.0
- 2: O1-C2-C3-C4 164°; O1-C2-C6-C7 115°; C2-C6-C7-F8 -59° | 5.7
- 3: O1-C2-C3-C4 -177°; O1-C2-C6-C7 96°; C2-C6-C7-F8 -180° | 6.6
- 4: O1-C2-C3-C4 -1°; O1-C2-C6-C7 0°; C2-C6-C7-F8 -180° | 9.4
- 5: O1-C2-C3-C4 12°; O1-C2-C6-C7 93°; C2-C6-C7-F8 67° | 12.7

CN(C)[C@@H]1OCC[C@@H]2CCCCCO[C@@]21C

- 1: C1-N2-C4-O5 -76°; N2 on C4 equatorial; C9 on C8 equatorial; O14 on C15 axial; C16 on C15 equatorial | 0.0
- 2: C1-N2-C4-O5 -82° | 15.4
- 3: C1-N2-C4-O5 173° | 15.8
- 4: C1-N2-C4-O5 68°; N2 on C4 equatorial; C9 on C8 equatorial; O14 on C15 axial; C16 on C15 equatorial | 19.8
- 5: C1-N2-C4-O5 -80° | 21.1

CN(C)[C@@H]1OCC[C@H]2CCCCCO[C@@]21C

- 1: C1-N2-C4-O5 -176° | 0.0
- 2: C1-N2-C4-O5 -58°; N2 on C4 axial; C9 on C8 equatorial; O14 on C15 equatorial; C16 on C15 axial | 3.6
- 3: C1-N2-C4-O5 -41° | 14.7
- 4: C1-N2-C4-O5 -82° | 15.5
- 5: C1-N2-C4-O5 91°; N2 on C4 axial; C9 on C8 equatorial; O14 on C15 equatorial; C16 on C15 axial | 18.6

C#Cc1ccnc(/C=C/[C@@H]2CCN(C=O)N2)n1

- 1: N6-C7-C8-C9 1°; C8-C9-C10-C11 -117°; C12-N13-C14-O15 -22° | 0.0
- 2: N6-C7-C8-C9 -178°; C8-C9-C10-C11 131°; C12-N13-C14-O15 -21° | 0.0
- 3: N6-C7-C8-C9 -180°; C8-C9-C10-C11 -10°; C12-N13-C14-O15 -22° | 0.3
- 4: N6-C7-C8-C9 2°; C8-C9-C10-C11 131°; C12-N13-C14-O15 -21° | 0.5
- 5: N6-C7-C8-C9 2°; C8-C9-C10-C11 -9°; C12-N13-C14-O15 -21° | 0.5